Effects of one substituent (calculated, isolated molecules, 298.15 K, ±0.6 kcal/mol):

Bond dissociation enthalpy

{"substituent": "2-thienyl", "molecule": "O=C(COc1ccccc1)C(=O)Cc1cccs1", "product": "O=C([CH]c1cccs1)C(=O)COc1ccccc1 + [H]", "bond_dissociation_enthalpy_kcal_per_mol": 77.4}
{"substituent": "trifluoromethoxy", "molecule": "O=C(COc1ccccc1)C(=O)COC(F)(F)F", "product": "O=C([CH]OC(F)(F)F)C(=O)COc1ccccc1 + [H]", "bond_dissociation_enthalpy_kcal_per_mol": 87.5}
{"substituent": "tert-butyl", "molecule": "CC(C)(C)CC(=O)C(=O)COc1ccccc1", "product": "CC(C)(C)[CH]C(=O)C(=O)COc1ccccc1 + [H]", "bond_dissociation_enthalpy_kcal_per_mol": 90.8}
{"substituent": "acetyl", "molecule": "CC(=O)CC(=O)C(=O)COc1ccccc1", "product": "CC(=O)[CH]C(=O)C(=O)COc1ccccc1 + [H]", "bond_dissociation_enthalpy_kcal_per_mol": 93.8}
{"substituent": "H", "molecule": "CC(=O)C(=O)COc1ccccc1", "product": "[CH2]C(=O)C(=O)COc1ccccc1 + [H]", "bond_dissociation_enthalpy_kcal_per_mol": 95.1}
{"substituent": "carboxy", "molecule": "O=C(O)CC(=O)C(=O)COc1ccccc1", "product": "O=C(O)[CH]C(=O)C(=O)COc1ccccc1 + [H]", "bond_dissociation_enthalpy_kcal_per_mol": 95.6}

Deprotonation enthalpy

{"substituent": "nitro", "molecule": "O=C(NC(C(=O)O)[N+](=O)[O-])c1ccccc1", "product": "O=C([N-]C(C(=O)O)[N+](=O)[O-])c1ccccc1", "deprotonation_enthalpy_kcal_per_mol": 320.7}
{"substituent": "carboxy", "molecule": "O=C(NC(C(=O)O)C(=O)O)c1ccccc1", "product": "O=C([N-]C(C(=O)O)C(=O)O)c1ccccc1", "deprotonation_enthalpy_kcal_per_mol": 321.7}
{"substituent": "trifluoromethyl", "molecule": "O=C(NC(C(=O)O)C(F)(F)F)c1ccccc1", "product": "O=C([N-]C(C(=O)O)C(F)(F)F)c1ccccc1", "deprotonation_enthalpy_kcal_per_mol": 323.6}
{"substituent": "bromo", "molecule": "O=C(NC(Br)C(=O)O)c1ccccc1", "product": "O=C([N-]C(Br)C(=O)O)c1ccccc1", "deprotonation_enthalpy_kcal_per_mol": 324.6}
{"substituent": "acetoxy", "molecule": "CC(=O)OC(NC(=O)c1ccccc1)C(=O)O", "product": "CC(=O)OC([N-]C(=O)c1ccccc1)C(=O)O", "deprotonation_enthalpy_kcal_per_mol": 327.9}
{"substituent": "ethynyl", "molecule": "C#CC(NC(=O)c1ccccc1)C(=O)O", "product": "C#CC([N-]C(=O)c1ccccc1)C(=O)O", "deprotonation_enthalpy_kcal_per_mol": 329.2}
{"substituent": "hydroxy", "molecule": "O=C(NC(O)C(=O)O)c1ccccc1", "product": "O=C([N-]C(O)C(=O)O)c1ccccc1", "deprotonation_enthalpy_kcal_per_mol": 330.3}
{"substituent": "methylthio", "molecule": "CSC(NC(=O)c1ccccc1)C(=O)O", "product": "CSC([N-]C(=O)c1ccccc1)C(=O)O", "deprotonation_enthalpy_kcal_per_mol": 330.4}
{"substituent": "vinyl", "molecule": "C=CC(NC(=O)c1ccccc1)C(=O)O", "product": "C=CC([N-]C(=O)c1ccccc1)C(=O)O", "deprotonation_enthalpy_kcal_per_mol": 331.5}
{"substituent": "methoxycarbonyl", "molecule": "COC(=O)C(NC(=O)c1ccccc1)C(=O)O", "product": "COC(=O)C([N-]C(=O)c1ccccc1)C(=O)O", "deprotonation_enthalpy_kcal_per_mol": 331.8}
{"substituent": "methoxy", "molecule": "COC(NC(=O)c1ccccc1)C(=O)O", "product": "COC([N-]C(=O)c1ccccc1)C(=O)O", "deprotonation_enthalpy_kcal_per_mol": 331.9}
{"substituent": "carbamoyl", "molecule": "NC(=O)C(NC(=O)c1ccccc1)C(=O)O", "product": "NC(=O)C([N-]C(=O)c1ccccc1)C(=O)O", "deprotonation_enthalpy_kcal_per_mol": 332.6}
{"substituent": "isopropyl", "molecule": "CC(C)C(NC(=O)c1ccccc1)C(=O)O", "product": "CC(C)C([N-]C(=O)c1ccccc1)C(=O)O", "deprotonation_enthalpy_kcal_per_mol": 332.7}
{"substituent": "hydroxymethyl", "molecule": "O=C(NC(CO)C(=O)O)c1ccccc1", "product": "O=C([N-]C(CO)C(=O)O)c1ccccc1", "deprotonation_enthalpy_kcal_per_mol": 332.8}
{"substituent": "ethyl", "molecule": "CCC(NC(=O)c1ccccc1)C(=O)O", "product": "CCC([N-]C(=O)c1ccccc1)C(=O)O", "deprotonation_enthalpy_kcal_per_mol": 333.2}
{"substituent": "methyl", "molecule": "CC(NC(=O)c1ccccc1)C(=O)O", "product": "CC([N-]C(=O)c1ccccc1)C(=O)O", "deprotonation_enthalpy_kcal_per_mol": 333.3}
{"substituent": "H", "molecule": "O=C(O)CNC(=O)c1ccccc1", "product": "O=C(O)C[N-]C(=O)c1ccccc1", "deprotonation_enthalpy_kcal_per_mol": 333.7}
{"substituent": "acetyl", "molecule": "CC(=O)C(NC(=O)c1ccccc1)C(=O)O", "product": "CC(=O)C([N-]C(=O)c1ccccc1)C(=O)O", "deprotonation_enthalpy_kcal_per_mol": 334.0}
{"substituent": "dimethylamino", "molecule": "CN(C)C(NC(=O)c1ccccc1)C(=O)O", "product": "CN(C)C([N-]C(=O)c1ccccc1)C(=O)O", "deprotonation_enthalpy_kcal_per_mol": 334.2}
{"substituent": "aminomethyl", "molecule": "NCC(NC(=O)c1ccccc1)C(=O)O", "product": "NCC([N-]C(=O)c1ccccc1)C(=O)O", "deprotonation_enthalpy_kcal_per_mol": 337.1}